Conformers (computed, isolated molecules, atoms numbered as in the SMILES, hydrogens last, from a machine-learned potential, ±0.4 kJ/mol):

FCc1ccc(-c2cccs2)s1:

| conformer | shape | energy above the lowest (kJ/mol) |
| --- | --- | --- |
| 1 | F1-C2-C3-C4 101°; C5-C6-C7-C8 -162° | 0.00 |
| 2 | F1-C2-C3-C4 7°; C5-C6-C7-C8 -31° | 8.07 |

N[C@@]1(CCO)SCO[C@H]1C(=O)O:

| conformer | shape | energy above the lowest (kJ/mol) |
| --- | --- | --- |
| 1 | H13-N1-C2-C3 -168°; N1-C2-C3-C4 -169°; C2-C3-C4-O5 66°; C3-C4-O5-H19 32°; O8-C9-C10-O11 -174°; hydrogen bond O5-H···O11 2.09 Å; hydrogen bond O12-H···O8 1.98 Å | 0.00 |
| 2 | H13-N1-C2-C3 -47°; N1-C2-C3-C4 -62°; C2-C3-C4-O5 -77°; C3-C4-O5-H19 95°; O8-C9-C10-O11 -160°; hydrogen bond O5-H···O11 1.85 Å; hydrogen bond O12-H···O8 1.91 Å | 1.51 |
| 3 | H13-N1-C2-C3 -176°; N1-C2-C3-C4 68°; C2-C3-C4-O5 -64°; C3-C4-O5-H19 -64°; O8-C9-C10-O11 -165°; hydrogen bond N1-H···O5 2.15 Å | 4.18 |
| 4 | H13-N1-C2-C3 38°; N1-C2-C3-C4 -62°; C2-C3-C4-O5 -76°; C3-C4-O5-H19 92°; O8-C9-C10-O11 -171°; hydrogen bond O5-H···O11 1.85 Å; hydrogen bond O12-H···O8 1.90 Å | 6.70 |
| 5 | H13-N1-C2-C3 -63°; N1-C2-C3-C4 -61°; C2-C3-C4-O5 66°; C3-C4-O5-H19 -47°; O8-C9-C10-O11 166°; hydrogen bond N1-H···O11 2.02 Å; hydrogen bond O5-H···N1 2.03 Å; hydrogen bond O12-H···O8 1.93 Å | 8.48 |

CN(C)[C@@H]1C[C@H]2C[C@@H]3CCNC[C@@H]3C[C@@H]21:

| conformer | shape | energy above the lowest (kJ/mol) |
| --- | --- | --- |
| 1 | C1-N2-C4-C5 171°; C5 on C6 equatorial; C9 on C8 axial; C12 on C13 equatorial; C4 on C15 equatorial; C7 on C8 equatorial; C14 on C13 axial | 0.00 |
| 2 | C1-N2-C4-C5 49°; C5 on C6 equatorial; C9 on C8 axial; C12 on C13 equatorial; C4 on C15 equatorial; C7 on C8 equatorial; C14 on C13 axial | 14.33 |
| 3 | C1-N2-C4-C5 -77°; C5 on C6 equatorial; C9 on C8 axial; C12 on C13 equatorial; C4 on C15 equatorial; C7 on C8 equatorial; C14 on C13 axial | 15.72 |
| 4 | C1-N2-C4-C5 49°; C5 on C6 equatorial; C9 on C8 axial; C12 on C13 equatorial; C4 on C15 equatorial; C7 on C8 equatorial; C14 on C13 axial | 17.55 |
| 5 | C1-N2-C4-C5 -64° | 19.93 |

CN(C)[C@@H]1C[C@H]2C[C@@H]3CCNC[C@@H]3C[C@H]21:

| conformer | shape | energy above the lowest (kJ/mol) |
| --- | --- | --- |
| 1 | C1-N2-C4-C5 -77° | 0.00 |
| 2 | C1-N2-C4-C5 63° | 1.92 |
| 3 | C1-N2-C4-C5 -71° | 6.48 |
| 4 | C1-N2-C4-C5 170° | 12.51 |
| 5 | C1-N2-C4-C5 178° | 16.02 |